## Bonds broken and formed (computed, gas phase, 298.15 K, bond dissociation enthalpies in kcal/mol, from a machine-learned potential, ±0.6 kcal/mol)

C=C(C)COS(=O)(=O)O + C -> C=C(C)C + COS(=O)(=O)O
Broken: C-C in C=C(C)COS(=O)(=O)O 101.2, C-H in C 104.7
Formed: C-C in C=C(C)C 99.2, C-H in COS(=O)(=O)O 101.7
ΔH = 205.9 - 200.9 = 5.0 kcal/mol

CC(=O)Nc1cc(C(F)(F)F)on1 + ClCl -> CC(=O)Nc1noc(C(F)(F)F)c1Cl + Cl
Broken: C-H in CC(=O)Nc1cc(C(F)(F)F)on1 123.0, Cl-Cl in ClCl 57.8
Formed: C-Cl in CC(=O)Nc1noc(C(F)(F)F)c1Cl 97.6, H-Cl in Cl 103.0
ΔH = 180.8 - 200.6 = -19.8 kcal/mol